**Geometry and vibrations, computed (isolated molecules, Å, at the energy minimum)**

CC(C)[C@@H](O)[C@@H](CC(=O)c1ccccc1)/N=N/c1ccncn1, C17H20N4O2:

Frequencies (harmonic, cm-1): 19, 24, 36, 43, 49, 55, 78, 87, 95, 110, 148, 174, 208, 217, 234, 246, 264, 280, 325, 330, 372, 377, 397, 406, 408, 416, 438, 467, 477, 492, 502, 579, 607, 624, 656, 681, 697, 705, 734, 760, 795, 813, 854, 859, 865, 873, 923, 933, 941, 952, 977, 980, 996, 1000, 1005, 1016, 1016, 1019, 1027, 1048, 1053, 1086, 1097, 1103, 1110, 1145, 1166, 1174, 1182, 1196, 1200, 1207, 1224, 1258, 1268, 1282, 1305, 1315, 1331, 1332, 1351, 1359, 1364, 1373, 1404, 1406, 1417, 1421, 1432, 1480, 1487, 1494, 1496, 1501, 1513, 1524, 1530, 1587, 1613, 1622, 1628, 1646, 1731, 3011, 3028, 3032, 3048, 3075, 3082, 3101, 3106, 3118, 3137, 3148, 3182, 3184, 3193, 3194, 3202, 3211, 3215, 3217, 3789
Zero-point energy: 220.7 kcal/mol
Entropy at 298.15 K (vibrations below 60 cm^-1 counted as 60): 643.1 J/(mol K)
Rotational constants (GHz): 0.343, 0.213, 0.153

43
CC(C)[C@@H](O)[C@@H](CC(=O)c1ccccc1)/N=N/c1ccncn1 C17H20N4O2
C -1.093 -0.298 -3.750
C -0.468 -1.516 -3.076
C -0.493 -2.714 -4.018
C -1.171 -1.875 -1.764
O -0.537 -2.974 -1.127
C -1.271 -0.693 -0.795
C -1.967 -1.097 0.511
C -2.189 0.115 1.395
O -3.183 0.796 1.231
C -1.173 0.499 2.425
C -0.041 -0.270 2.698
C 0.885 0.157 3.644
C 0.687 1.354 4.322
C -0.443 2.125 4.057
C -1.367 1.700 3.114
N 0.100 -0.296 -0.470
N 0.264 0.935 -0.483
C 1.596 1.310 -0.115
C 1.737 2.350 0.792
C 3.037 2.675 1.138
N 4.097 2.059 0.606
C 3.826 1.100 -0.277
N 2.622 0.676 -0.666
H -0.946 0.617 -3.179
H -0.649 -0.149 -4.733
H -2.167 -0.444 -3.892
H 0.573 -1.282 -2.830
H -1.519 -2.939 -4.314
H -0.076 -3.599 -3.545
H 0.076 -2.501 -4.923
H -2.187 -2.210 -1.987
H 0.348 -2.679 -0.888
H -1.809 0.143 -1.243
H -1.400 -1.886 0.998
H -2.952 -1.484 0.255
H 0.137 -1.193 2.168
H 1.762 -0.443 3.846
H 1.409 1.685 5.056
H -0.600 3.054 4.586
H -2.249 2.283 2.891
H 0.875 2.845 1.214
H 3.243 3.455 1.859
H 4.675 0.605 -0.729

CC(C)[C@@H](O)[C@@]1(OC(F)(F)F)C[C@@H]1Cl, C8H12ClF3O2:

Frequencies (harmonic, cm-1): 25, 52, 68, 72, 119, 152, 186, 202, 216, 232, 250, 272, 283, 298, 360, 371, 391, 437, 482, 504, 532, 600, 633, 649, 707, 723, 768, 824, 892, 930, 943, 958, 982, 999, 1010, 1044, 1061, 1082, 1124, 1149, 1164, 1201, 1215, 1219, 1262, 1269, 1295, 1314, 1333, 1360, 1378, 1390, 1406, 1426, 1449, 1477, 1496, 1505, 1518, 1523, 3018, 3025, 3039, 3052, 3096, 3112, 3117, 3123, 3165, 3230, 3267, 3860
Zero-point energy: 125.6 kcal/mol
Entropy at 298.15 K (vibrations below 60 cm^-1 counted as 60): 508.7 J/(mol K)
Rotational constants (GHz): 0.682, 0.530, 0.391

26
CC(C)[C@@H](O)[C@@]1(OC(F)(F)F)C[C@@H]1Cl C8H12ClF3O2
C -0.001 1.109 2.601
C -0.188 0.114 1.461
C 0.576 -1.176 1.728
C 0.207 0.769 0.134
O 1.568 1.185 0.118
C 0.050 -0.160 -1.054
O -1.189 -0.840 -1.042
C -2.214 -0.295 -1.717
F -3.328 -0.860 -1.284
F -2.137 -0.502 -3.033
F -2.312 1.026 -1.538
C 0.713 0.143 -2.368
C 1.224 -0.975 -1.509
Cl 0.969 -2.624 -2.016
H -0.514 2.052 2.400
H -0.398 0.705 3.531
H 1.058 1.319 2.768
H -1.253 -0.118 1.384
H 0.357 -1.938 0.982
H 1.651 -0.992 1.729
H 0.303 -1.576 2.705
H -0.441 1.636 -0.029
H 1.654 1.937 0.705
H 0.185 -0.140 -3.264
H 1.310 1.040 -2.415
H 2.150 -0.839 -0.978

CC(C)[C@@H](O)[C@]1(OC(F)(F)F)C[C@@H]1Cl, C8H12ClF3O2:

Frequencies (harmonic, cm-1): 22, 59, 75, 88, 111, 153, 192, 221, 224, 243, 263, 287, 302, 353, 362, 387, 406, 418, 468, 508, 517, 618, 633, 646, 673, 735, 785, 832, 876, 936, 956, 963, 979, 992, 1002, 1041, 1060, 1081, 1117, 1139, 1169, 1199, 1213, 1224, 1266, 1269, 1304, 1314, 1340, 1358, 1378, 1400, 1407, 1418, 1435, 1476, 1495, 1502, 1512, 1522, 3037, 3040, 3042, 3067, 3110, 3117, 3124, 3130, 3158, 3233, 3262, 3817
Zero-point energy: 125.9 kcal/mol
Entropy at 298.15 K (vibrations below 60 cm^-1 counted as 60): 502.8 J/(mol K)
Rotational constants (GHz): 0.638, 0.583, 0.381

26
CC(C)[C@@H](O)[C@]1(OC(F)(F)F)C[C@@H]1Cl C8H12ClF3O2
C -0.029 1.941 1.066
C -0.399 1.379 -0.302
C -0.218 2.426 -1.393
C 0.420 0.134 -0.645
O 1.785 0.513 -0.674
C 0.198 -0.998 0.365
O -1.142 -1.122 0.832
C -2.019 -1.781 0.055
F -3.232 -1.529 0.512
F -1.962 -1.413 -1.227
F -1.839 -3.106 0.081
C 1.223 -1.269 1.419
C 0.987 -2.273 0.332
Cl 2.163 -2.564 -0.940
H -0.240 1.231 1.865
H 1.029 2.197 1.100
H -0.603 2.846 1.264
H -1.448 1.080 -0.284
H -0.482 2.025 -2.372
H -0.854 3.288 -1.198
H 0.817 2.763 -1.432
H 0.117 -0.222 -1.633
H 2.273 -0.163 -1.151
H 2.112 -0.660 1.366
H 0.870 -1.542 2.402
H 0.472 -3.182 0.593